Calculated positions (Å) and forces (eV/Å, ±0.009), a distorted molecule. Atoms in the order of the SMILES, hydrogens last

O/N=C(/[SiH3])Cc1ccc(C(F)(F)F)cc1:

Energy above the relaxed shape: 2.252 eV

25
positions, forces
O -2.544 -2.121 1.385 0.294 -0.444 -0.270
N -3.069 -0.901 0.982 -0.367 0.683 -0.762
C -2.558 -0.428 -0.126 1.658 -2.589 1.917
Si -3.051 1.238 -0.532 -2.576 2.123 -1.399
C -1.373 -1.134 -0.832 -1.381 2.568 -0.688
C -0.062 -0.558 -0.445 1.510 1.868 -4.692
C 0.710 0.166 -1.502 1.658 -1.470 7.422
C 2.014 0.669 -1.029 -6.235 -3.461 0.957
C 2.462 0.493 0.220 -1.054 -2.722 3.268
C 3.773 0.960 0.658 0.243 2.329 -0.203
F 4.645 0.031 0.926 0.900 -1.272 -0.382
F 4.287 1.835 -0.233 0.405 -0.496 -0.366
F 3.690 1.671 1.778 -0.480 0.445 1.085
C 1.716 -0.309 1.228 -0.898 2.913 -7.992
C 0.482 -0.713 0.783 -1.254 -2.744 4.393
H -3.144 -2.451 2.067 0.049 0.467 -0.187
H -4.295 1.665 0.285 1.052 -0.384 -0.518
H -2.041 2.298 -0.488 0.362 -0.128 0.295
H -3.473 1.233 -2.021 0.270 -0.077 0.955
H -1.503 -0.979 -1.898 -0.043 0.218 -0.224
H -1.459 -2.149 -0.722 0.022 -2.524 0.792
H 0.344 0.316 -2.436 -0.870 0.423 -2.570
H 2.457 1.165 -1.713 3.711 3.458 -4.184
H 2.037 -0.377 2.139 1.783 -0.688 5.037
H -0.155 -1.357 1.555 1.238 1.503 -1.686

Bond to hydrogen, length, relaxed length, force on H away from its neighbour:
O1–H16 0.966 0.961 -0.322
Si4–H17 1.548 1.469 -1.224
Si4–H18 1.465 1.475 0.166
Si4–H19 1.548 1.477 -0.992
C5–H20 1.085 1.091 0.256
C5–H21 1.025 1.088 2.584
C7–H22 1.014 1.082 2.743
C8–H23 0.954 1.080 6.521
C14–H24 0.968 1.080 5.378
C15–H25 1.190 1.082 -2.570